## Bond lengths and angles, calculated (gas phase, atoms numbered as in the SMILES, hydrogens last)

### CC(=O)[C@@H]1CN[C@@H](CCO)C1

bond,length (Å)
C1-C2,1.506
C2=O3,1.212
C2-C4,1.518
C4-C5,1.548
C5-N6,1.467
N6-C7,1.471
C7-C8,1.516
C8-C9,1.522
C9-O10,1.413
C7-C11,1.532
C11-C4,1.551

angle,value (degrees)
C1-C2-O3,121.9
C1-C2-C4,116.3
O3-C2-C4,121.8
C2-C4-C5,113.1
C2-C4-C11,108.9
C5-C4-C11,103.8
C4-C5-N6,107.5
C5-N6-C7,103.9
N6-C7-C8,112.4
N6-C7-C11,104.4
C8-C7-C11,115.1
C7-C8-C9,112.9
C8-C9-O10,112.9
C7-C11-C4,103.5

### CC(C)c1ccc2c(S(C)(=O)=O)c[nH]c2c1

bond,length (Å)
C1-C2,1.528
C2-C3,1.528
C2-C4,1.512
C4:C5,1.413
C5:C6,1.381
C6:C7,1.401
C7:C8,1.436
C8-S9,1.729
S9-C10,1.768
S9=O11,1.434
S9=O12,1.434
C8:C13,1.370
C13:N14,1.365
N14:C15,1.381
C15:C16,1.396
C16:C4,1.385
C15:C7,1.406

angle,value (degrees)
C1-C2-C3,110.7
C1-C2-C4,111.6
C3-C2-C4,111.4
C2-C4-C5,120.2
C2-C4-C16,120.2
C5-C4-C16,119.6
C4-C5-C6,122.3
C5-C6-C7,118.4
C6-C7-C8,134.8
C6-C7-C15,119.1
C8-C7-C15,106.1
C7-C8-S9,128.3
C7-C8-C13,107.8
S9-C8-C13,124.0

### Nc1ccc(Oc2ccccc2)s1

bond,length (Å)
N1-C2,1.400
C2:C3,1.363
C3:C4,1.431
C4:C5,1.354
C5-O6,1.361
O6-C7,1.382
C7:C8,1.390
C8:C9,1.387
C9:C10,1.393
C10:C11,1.389
C11:C12,1.393
C5:S13,1.742
S13:C2,1.733
C12:C7,1.388

angle,value (degrees)
N1-C2-C3,129.0
N1-C2-S13,119.0
C3-C2-S13,111.8
C2-C3-C4,112.9
C3-C4-C5,112.2
C4-C5-O6,127.5
C4-C5-S13,112.2
O6-C5-S13,120.1
C5-O6-C7,117.6
O6-C7-C8,115.6
O6-C7-C12,123.3
C8-C7-C12,121.1
C7-C8-C9,119.3
C8-C9-C10,120.4